Geometry, calculated (isolated molecules, Å, at the energy minimum):

19
C5H10F2OS
H -1.142 0.872 0.002
H 1.187 0.400 -0.810
C 1.208 0.350 1.346
H 0.898 1.389 1.466
H -3.120 0.728 -1.357
H 1.099 -1.217 -0.124
H -3.402 -0.966 -0.824
C 2.703 0.302 1.489
C 0.751 -0.191 -0.001
H -1.252 -0.812 0.579
H 3.239 0.837 0.706
O -0.702 0.369 -2.717
C -0.762 -0.143 -0.132
C -2.992 -0.324 -1.603
H 0.781 -0.225 2.169
S -1.240 -0.661 -1.795
F 3.134 -0.990 1.474
F 3.076 0.827 2.686
H -3.464 -0.546 -2.556
SMILES: C[S@@](=O)CCCC(F)F

23
C7H14OS
C -0.628 0.579 -0.560
C -1.501 0.674 0.681
H 1.525 -1.726 -1.524
H -2.409 0.481 3.372
S -1.307 -0.813 1.693
C 1.691 0.479 -1.514
H 3.409 -0.449 -0.471
C 0.867 0.607 -0.262
H -3.567 -0.339 2.269
H -0.878 -0.341 -1.092
H 1.949 -1.016 -3.147
H 3.832 0.273 -2.088
H -2.558 0.733 0.419
O -1.762 -1.949 0.855
C -2.641 -0.436 2.834
H 1.121 1.531 0.265
H -0.882 1.409 -1.223
H 1.557 1.273 -2.238
C 1.936 -0.892 -2.075
H -2.711 -1.268 3.529
H 1.126 -0.216 0.410
H -1.233 1.528 1.308
C 3.064 -0.123 -1.441
SMILES: C[S@@](=O)CCCC1CC1

21
C6H12O2S
S -0.076 -1.212 -1.515
C -1.722 -1.460 -2.185
H 0.739 -1.130 3.019
H 0.819 2.184 -0.384
O 0.864 -1.186 -2.665
H 2.323 0.962 1.158
H -1.147 0.543 -0.324
C 0.155 -0.219 3.011
O -0.781 -0.121 1.932
H 1.748 0.959 -1.227
C 0.955 1.106 -0.492
H 0.113 1.781 2.132
H -2.452 -1.365 -1.383
H -1.895 -0.725 -2.969
H -0.632 1.025 -1.966
C -0.334 0.515 -1.048
H -1.749 -2.465 -2.599
H -0.220 0.118 3.968
C 1.377 0.511 0.849
H 1.548 -0.563 0.756
C 0.367 0.743 1.932
SMILES: C[S@@](=O)CCC[C@@H]1CO1

21
C6H12O2S
C -0.011 0.169 1.277
C -0.118 -1.351 1.195
C 0.958 -1.966 0.350
H -0.769 0.556 1.959
H 0.223 2.633 -2.244
O -1.319 2.998 0.941
H -1.088 -1.639 0.785
H -0.235 -3.668 -0.362
H -0.610 4.097 -1.659
H -1.165 0.588 -0.511
S -0.141 2.626 0.118
H 0.962 0.444 1.692
C -0.554 3.015 -1.584
O 0.753 -1.925 -1.069
H 0.591 0.556 -0.783
H -1.521 2.572 -1.815
H -0.051 -1.772 2.201
H 1.979 -1.734 0.640
C -0.193 0.835 -0.078
C 0.737 -3.194 -0.408
H 1.572 -3.840 -0.644
SMILES: C[S@@](=O)CCC[C@H]1CO1